Conformers (computed, isolated molecules, atoms numbered as in the SMILES, hydrogens last, ±0.4 kJ/mol)

C=C[C@@H](C=O)N/C=C\C(N)=O:

conformer: shape, energy above the lowest (kJ/mol)
1: C1-C2-C3-C4 -124°; C2-C3-C4-O5 -72°; C2-C3-N6-C7 96°; C3-N6-C7-C8 -162°; C7-C8-C9-N10 178°; hydrogen bond N6-H···O11 1.89 Å, 0.0
2: C1-C2-C3-C4 -124°; C2-C3-C4-O5 -93°; C2-C3-N6-C7 149°; C3-N6-C7-C8 173°; C7-C8-C9-N10 -179°; hydrogen bond N6-H···O11 1.88 Å, 0.3
3: C1-C2-C3-C4 110°; C2-C3-C4-O5 122°; C2-C3-N6-C7 64°; C3-N6-C7-C8 176°; C7-C8-C9-N10 -179°; hydrogen bond N6-H···O11 1.97 Å, 1.7
4: C1-C2-C3-C4 17°; C2-C3-C4-O5 -95°; C2-C3-N6-C7 -49°; C3-N6-C7-C8 -167°; C7-C8-C9-N10 179°; hydrogen bond N6-H···O11 1.90 Å, 5.8
5: C1-C2-C3-C4 121°; C2-C3-C4-O5 -11°; C2-C3-N6-C7 86°; C3-N6-C7-C8 -162°; C7-C8-C9-N10 180°; hydrogen bond N6-H···O11 1.90 Å, 7.1

CO[C@@]1(NCC(F)F)CC[C@@H]2CCC[C@@H]2N1:

1: C1-O2-C3-N4 62°; O2-C3-N4-C5 61°; C3-N4-C5-C6 -153°; N4-C5-C6-F7 69°; O2 on C3 axial; N4 on C3 equatorial; C12 on C11 axial; C14 on C15 equatorial, 0.0
2: C1-O2-C3-N4 -66°; O2-C3-N4-C5 177°; C3-N4-C5-C6 63°; N4-C5-C6-F7 172°; O2 on C3 axial; N4 on C3 equatorial; C12 on C11 axial; C14 on C15 equatorial, 4.6
3: C1-O2-C3-N4 59°; O2-C3-N4-C5 61°; C3-N4-C5-C6 -170°; N4-C5-C6-F7 -63°, 10.0
4: C1-O2-C3-N4 -66°; O2-C3-N4-C5 -177°; C3-N4-C5-C6 164°; N4-C5-C6-F7 60°; O2 on C3 axial; N4 on C3 equatorial; C12 on C11 axial; C14 on C15 equatorial, 11.5

CO[C@@]1(NCC(F)F)CC[C@@H]2CCC[C@H]2N1:

1: C1-O2-C3-N4 -176°; O2-C3-N4-C5 -59°; C3-N4-C5-C6 -177°; N4-C5-C6-F7 -64°; O2 on C3 equatorial; N4 on C3 axial; C12 on C11 equatorial; C14 on C15 equatorial, 0.0
2: C1-O2-C3-N4 55°; O2-C3-N4-C5 54°; C3-N4-C5-C6 -168°; N4-C5-C6-F7 -62°; O2 on C3 equatorial; N4 on C3 axial; C12 on C11 equatorial; C14 on C15 equatorial, 1.4
3: C1-O2-C3-N4 -178°; O2-C3-N4-C5 51°; C3-N4-C5-C6 -84°; N4-C5-C6-F7 -57°; O2 on C3 equatorial; N4 on C3 axial; C12 on C11 equatorial; C14 on C15 equatorial, 2.6
4: C1-O2-C3-N4 56°; O2-C3-N4-C5 53°; C3-N4-C5-C6 171°; N4-C5-C6-F7 -69°; O2 on C3 equatorial; N4 on C3 axial; C12 on C11 equatorial; C14 on C15 equatorial, 4.4
5: C1-O2-C3-N4 -61°; O2-C3-N4-C5 -80°; C3-N4-C5-C6 67°; N4-C5-C6-F7 62°; O2 on C3 equatorial; N4 on C3 axial; C12 on C11 equatorial; C14 on C15 equatorial, 5.7

CO[C@@]1(NCC(F)F)CC[C@H]2CCC[C@@H]2N1:

1: C1-O2-C3-N4 63°; O2-C3-N4-C5 60°; C3-N4-C5-C6 -153°; N4-C5-C6-F7 68°; O2 on C3 axial; N4 on C3 equatorial; C12 on C11 equatorial; C14 on C15 equatorial, 0.0
2: C1-O2-C3-N4 64°; O2-C3-N4-C5 58°; C3-N4-C5-C6 92°; N4-C5-C6-F7 174°; O2 on C3 axial; N4 on C3 equatorial; C12 on C11 equatorial; C14 on C15 equatorial, 0.7
3: C1-O2-C3-N4 68°; O2-C3-N4-C5 -178°; C3-N4-C5-C6 127°; N4-C5-C6-F7 -67°; O2 on C3 axial; N4 on C3 equatorial; C12 on C11 equatorial; C14 on C15 equatorial, 3.1
4: C1-O2-C3-N4 62°; O2-C3-N4-C5 51°; C3-N4-C5-C6 178°; N4-C5-C6-F7 -70°; O2 on C3 axial; N4 on C3 equatorial; C12 on C11 equatorial; C14 on C15 equatorial, 6.6

CO/C(O)=C/C(=O)CCc1ccccc1:

1: C1-O2-C3-O4 177°; O2-C3-O4-H19 -178°; C3-C5-C6-O7 4°; C5-C6-C8-C9 94°; C6-C8-C9-C10 -62°; hydrogen bond O4-H···O7 1.55 Å, 0.0
2: C1-O2-C3-O4 179°; O2-C3-O4-H19 -179°; C3-C5-C6-O7 1°; C5-C6-C8-C9 114°; C6-C8-C9-C10 -62°; hydrogen bond O4-H···O7 1.53 Å, 0.3
3: C1-O2-C3-O4 0°; O2-C3-O4-H19 -180°; C3-C5-C6-O7 0°; C5-C6-C8-C9 -180°; C6-C8-C9-C10 -180°; hydrogen bond O4-H···O7 1.47 Å, 0.6

CN(C)[C@@H]1C=CCC[C@@H]1C=O:

1: C1-N2-C4-C5 -68°; C8-C9-C10-O11 -2°, 0.0
2: C1-N2-C4-C5 -179°; C8-C9-C10-O11 102°, 3.9
3: C1-N2-C4-C5 -171°; C8-C9-C10-O11 104°, 6.7
4: C1-N2-C4-C5 -75°; C8-C9-C10-O11 132°, 7.9
5: C1-N2-C4-C5 -51°; C8-C9-C10-O11 11°, 10.1